Bond strengths, computed (gas phase, 298.15 K, ±0.6 kcal/mol)

**CN(C)c1nc2ccc(S)cc2[nH]1**

bond: radicals formed; bond dissociation enthalpy (kcal/mol)
C-N: [CH3] (methyl radical) + C[N]c1nc2ccc(S)cc2[nH]1; 67.4
C-N: C[N]C + Sc1ccc2n[c][nH]c2c1; 104.5
C-S: CN(C)c1nc2cc[c]cc2[nH]1 + [SH] (sulfanyl radical); 88.0
C-H: [CH2]N(C)c1nc2ccc(S)cc2[nH]1 + [H] (hydrogen atom); 91.3
C-H: CN(C)c1nc2[c]cc(S)cc2[nH]1 + [H] (hydrogen atom); 114.4
C-H: CN(C)c1nc2c[c]c(S)cc2[nH]1 + [H] (hydrogen atom); 113.3
S-H: CN(C)c1nc2ccc([S])cc2[nH]1 + [H] (hydrogen atom); 76.4
C-H: CN(C)c1nc2ccc(S)[c]c2[nH]1 + [H] (hydrogen atom); 114.0
N-H: CN(C)C1=Nc2ccc(S)cc2[N]1 + [H] (hydrogen atom); 81.3

**CN(C)c1nc2ccc([N+](=O)[O-])cc2[nH]1**

C-N: [CH3] (methyl radical) + C[N]c1nc2ccc([N+](=O)[O-])cc2[nH]1; 70.9
C-N: C[N]C + O=[N+]([O-])c1ccc2n[c][nH]c2c1; 106.4
C-H: [CH2]N(C)c1nc2ccc([N+](=O)[O-])cc2[nH]1 + [H] (hydrogen atom); 91.7
C-H: CN(C)c1nc2[c]cc([N+](=O)[O-])cc2[nH]1 + [H] (hydrogen atom); 115.2
C-H: CN(C)c1nc2c[c]c([N+](=O)[O-])cc2[nH]1 + [H] (hydrogen atom); 115.5
C-H: CN(C)c1nc2ccc([N+](=O)[O-])[c]c2[nH]1 + [H] (hydrogen atom); 115.9
N-H: CN(C)C1=Nc2ccc([N+](=O)[O-])cc2[N]1 + [H] (hydrogen atom); 85.1
C-N: CN(C)c1nc2cc[c]cc2[nH]1 + O=[N+][O-]; 76.5

**COC(=O)c1ccc2nc(Br)[nH]c2c1**

C-O: [CH3] (methyl radical) + [O]C(=O)c1ccc2nc(Br)[nH]c2c1; 87.6
C-O: C[O] (methoxy radical) + O=[C]c1ccc2nc(Br)[nH]c2c1; 100.6
C-C: CO[C]=O + Brc1nc2cc[c]cc2[nH]1; 108.9
C-Br: COC(=O)c1ccc2n[c][nH]c2c1 + [Br] (bromine atom); 83.4
C-H: [CH2]OC(=O)c1ccc2nc(Br)[nH]c2c1 + [H] (hydrogen atom); 99.2
C-H: COC(=O)c1[c]cc2nc(Br)[nH]c2c1 + [H] (hydrogen atom); 114.1
C-H: COC(=O)c1c[c]c2nc(Br)[nH]c2c1 + [H] (hydrogen atom); 115.1
N-H: COC(=O)c1ccc2c(c1)[N]C(Br)=N2 + [H] (hydrogen atom); 99.4
C-H: COC(=O)c1[c]c2[nH]c(Br)nc2cc1 + [H] (hydrogen atom); 115.0

**COC(=O)c1ccc2nc(C#N)[nH]c2c1**

C-O: [CH3] (methyl radical) + N#Cc1nc2ccc(C([O])=O)cc2[nH]1; 88.3
C-O: C[O] (methoxy radical) + N#Cc1nc2ccc([C]=O)cc2[nH]1; 101.0
C-C: CO[C]=O + N#Cc1nc2cc[c]cc2[nH]1; 108.4
C-C: COC(=O)c1ccc2n[c][nH]c2c1 + [C]#N; 132.2
C-H: [CH2]OC(=O)c1ccc2nc(C#N)[nH]c2c1 + [H] (hydrogen atom); 99.4
C-H: COC(=O)c1[c]cc2nc(C#N)[nH]c2c1 + [H] (hydrogen atom); 114.3
C-H: COC(=O)c1c[c]c2nc(C#N)[nH]c2c1 + [H] (hydrogen atom); 115.4
N-H: COC(=O)c1ccc2c(c1)[N]C(C#N)=N2 + [H] (hydrogen atom); 101.1
C-H: COC(=O)c1[c]c2[nH]c(C#N)nc2cc1 + [H] (hydrogen atom); 115.2